Proton affinities of C#Cc1cc(Cl)n[nH]1, computed (isolated molecules, 298.15 K, from a machine-learned potential, ±0.02 eV)

{"ion_formed": "C#Cc1cc(Cl)[nH+][nH]1", "atom": "N", "proton_affinity_ev": 8.987}